**Isomers (computed, gas phase, 298.15 K)**

C8H9FN4O (±3 kJ/mol)

isomer	enthalpy above the lowest of these (kJ/mol)
O=C(N[C@@H]1C[C@H](F)C1)c1cncnn1	70.4
Cc1nc2[nH]nnc2c(CCO)c1F	0.0

C11H22N2O2S2 (±1.1 kJ/mol)

isomer	enthalpy above the lowest of these (kJ/mol)
O=S(=O)(N[C@H]1CCCCS1)[C@H]1CCCCNC1	11.8
O=S(=O)(N[C@H]1CCCCS1)[C@@H]1CCCCNC1	0.0

C11H9NO3 (±3 kJ/mol)

isomer	enthalpy above the lowest of these (kJ/mol)
C#CCOC(=O)c1cccc(C(N)=O)c1	93.5
C#Cc1cccc(C(=O)OCC(N)=O)c1	81.1
C#CCNC(=O)c1cccc(C(=O)O)c1	70.9
C#Cc1cccc(C(=O)NCC(=O)O)c1	59.4
CC(=O)OCC(=O)c1cccc(C#N)c1	1.8
CC(=O)COC(=O)c1cccc(C#N)c1	0.0

C9H8F2O2 (±2 kJ/mol)

isomer	enthalpy above the lowest of these (kJ/mol)
O=C(CF)[C@H](O)c1ccc(F)cc1	72.1
O=C(CF)OCc1ccc(F)cc1	41.3
O=C(Cc1ccc(F)cc1)[C@H](O)F	35.6
O=C(CC(F)F)Oc1ccccc1	0.0